# Bonds broken and formed, computed (isolated molecules, 298.15 K, bond dissociation enthalpies in kcal/mol, ±0.6 kcal/mol)

CC(=[N+]=[N-])c1ccc(Cl)cc1 + ClCl -> CC(=[N+]=[N-])c1ccc(Cl)c(Cl)c1 + Cl: ΔH -27.4 kcal/mol
  broken: C-H in CC(=[N+]=[N-])c1ccc(Cl)cc1 114.3, Cl-Cl in ClCl 57.8
  formed: C-Cl in CC(=[N+]=[N-])c1ccc(Cl)c(Cl)c1 96.5, H-Cl in Cl 103.0